**Conformers, computed (isolated molecules, atoms numbered as in the SMILES, hydrogens last, ±0.1 kcal/mol)**

**NC(=O)N[C@H](B(O)O)C(=O)O**

conformer: shape | energy above the lowest (kcal/mol)
- 1: H12-N1-C2-O3 -13°; N1-C2-N4-C5 -175°; C2-N4-C5-B6 -71°; N4-C5-B6-O7 -122°; C5-B6-O7-H16 179°; hydrogen bond O8-H···O3 1.78 Å | 0.00
- 2: H12-N1-C2-O3 141°; N1-C2-N4-C5 -26°; C2-N4-C5-B6 -145°; N4-C5-B6-O7 -164°; C5-B6-O7-H16 6°; hydrogen bond O7-H···O10 1.95 Å | 4.28
- 3: H12-N1-C2-O3 -152°; N1-C2-N4-C5 -171°; C2-N4-C5-B6 -177°; N4-C5-B6-O7 -10°; C5-B6-O7-H16 180° | 8.89

18
NC(=O)N[C@H](B(O)O)C(=O)O conformer 1, 0.00 kcal/mol
N 2.7792 -0.9663 0.9284
C 1.7410 -0.7381 0.0599
O 1.8916 -0.8214 -1.1592
N 0.5714 -0.3783 0.6285
C -0.6456 -0.1987 -0.1510
B -0.5847 1.1201 -1.0764
O -1.5444 2.0671 -0.9116
O 0.4047 1.2742 -1.9745
C -1.7886 -0.1613 0.8182
O -1.6723 0.0024 2.0077
O -2.9666 -0.3292 0.2071
H 3.5767 -1.3959 0.4956
H 2.5697 -1.2738 1.8606
H 0.4783 -0.2511 1.6230
H -0.7892 -1.0625 -0.8062
H -1.4065 2.8120 -1.5013
H 1.0329 0.5280 -1.9324
H -3.6476 -0.2271 0.8836

18
NC(=O)N[C@H](B(O)O)C(=O)O conformer 2, 4.28 kcal/mol
N 0.4748 -2.3492 0.7680
C 1.1648 -1.7929 -0.2952
O 1.9236 -2.4283 -0.9979
N 0.9025 -0.4580 -0.5192
C -0.3305 0.1937 -0.1524
B -0.7347 1.3305 -1.2107
O -1.6540 2.2786 -0.9425
O -0.1126 1.2695 -2.4138
C -0.3980 0.7555 1.2471
O -1.3267 1.4226 1.6453
O 0.6373 0.4358 2.0343
H 0.3890 -1.7661 1.5840
H 0.8082 -3.2765 0.9714
H 1.3081 -0.1460 -1.3867
H -1.1699 -0.5164 -0.1833
H -1.9460 2.2275 -0.0220
H -0.4048 1.9597 -3.0132
H 0.4690 0.8596 2.8869

18
NC(=O)N[C@H](B(O)O)C(=O)O conformer 3, 8.89 kcal/mol
N 1.7917 0.3906 2.5913
C 0.6341 0.5655 1.8579
O -0.2098 1.3933 2.1442
N 0.4670 -0.3192 0.8277
C -0.6010 -0.0932 -0.1064
B -0.6667 -1.2610 -1.1821
O 0.3734 -2.1421 -1.1910
O -1.7372 -1.2982 -2.0141
C -0.4418 1.2461 -0.8071
O 0.6096 1.7893 -1.0173
O -1.6251 1.7406 -1.2045
H 2.5987 0.0424 2.1044
H 1.9799 1.1683 3.1991
H 1.2343 -0.8943 0.5318
H -1.5562 -0.0574 0.4196
H 0.3221 -2.8433 -1.8417
H -1.7389 -2.0032 -2.6624
H -1.4341 2.5756 -1.6494

**O=[N+]([O-])c1ccc([C@H]2CC[C@H]2[SiH3])cc1**

- 1: O1-N2-C4-C5 0°; C6-C7-C8-C9 -170° | 0.00
- 2: O1-N2-C4-C5 178°; C6-C7-C8-C9 1° | 0.06
- 3: O1-N2-C4-C5 179°; C6-C7-C8-C9 167° | 0.90